Calculated reaction thermochemistry (isolated molecules, 298.15 K, ±3 to 5 kJ/mol)

reaction: type | ΔH (kJ/mol) | Gibbs energy of reaction (kJ/mol) | log10 K
- CP(C)CC(C)(C)c1cc2cscc2nn1 + O[N+](=O)[O-] → CP(C)CC(C)(C)c1cc2c([N+](=O)[O-])scc2nn1 + O: nitration of the aromatic ring with nitric acid | -110.8 | -103.7 | 18.2
- CP(C)CC1OCCC1F + C → CC1OCCC1F + CP(C)C: exchange of groups with methane | 9.8 | 1.8 | -0.3
- CP(C)CCS(=O)(=O)C1CC(CCO)c2cnoc21 + C → CCP(C)C + CS(=O)(=O)C1CC(CCO)c2cnoc21: exchange of groups with methane | 22.3 | 4.0 | -0.7
- CP(C)CN(CO)C1COC1 + ClCl → CP(C)C(Cl)N(CO)C1COC1 + Cl: chlorination of a saturated carbon | -142.9 | -141.6 | 24.8
- CP(C)CN(c1ccc(N=Nc2ccccn2)s1)C1CCCS1 + O[N+](=O)[O-] → CP(C)CN(c1ccc(N=Nc2cccc([N+](=O)[O-])n2)s1)C1CCCS1 + O: nitration of the aromatic ring with nitric acid | -109.5 | -99.7 | 17.5